**Geometry and vibrations of NC(=O)[C@H]1CC[C@H]1c1ccncc1, C10H12N2O, calculated (gas phase, Å, at the energy minimum)**

Vibrational wavenumbers, cm⁻¹: 39, 61, 85, 98, 171, 221, 278, 308, 343, 348, 388, 430, 522, 536, 584, 608, 675, 687, 740, 753, 769, 807, 839, 890, 896, 930, 960, 981, 1002, 1006, 1014, 1043, 1063, 1083, 1094, 1117, 1129, 1193, 1229, 1241, 1246, 1262, 1268, 1276, 1284, 1289, 1346, 1392, 1430, 1448, 1476, 1498, 1533, 1605, 1631, 1647, 1758, 3063, 3077, 3083, 3087, 3142, 3155, 3166, 3173, 3184, 3205, 3594, 3728
Zero-point energy: 545.5 kJ/mol
Entropy at 298.15 K (vibrations below 60 cm^-1 counted as 60): 441.9 J/(mol K)
Rotational constants (GHz): 1.434, 0.606, 0.537

25
NC(=O)[C@H]1CC[C@H]1c1ccncc1 C10H12N2O
N -1.39 1.99 0.85
C -1.69 0.67 0.74
O -2.60 0.27 0.04
C -0.81 -0.25 1.55
C -1.40 -1.67 1.68
C -0.57 -2.10 0.45
C 0.34 -0.87 0.67
C 0.91 -0.09 -0.47
C 2.16 0.50 -0.37
C 2.65 1.26 -1.43
N 1.98 1.45 -2.57
C 0.78 0.88 -2.66
C 0.20 0.11 -1.66
H -1.82 2.61 0.18
H -0.52 2.28 1.26
H -0.48 0.25 2.46
H -1.06 -2.15 2.59
H -2.48 -1.74 1.59
H -1.15 -2.00 -0.46
H -0.08 -3.07 0.47
H 1.15 -1.14 1.35
H 2.76 0.38 0.52
H 3.63 1.72 -1.37
H 0.25 1.05 -3.59
H -0.78 -0.31 -1.81